Computed enthalpies of homolysis (isolated molecules, 298.15 K, machine-learned potential, ±0.02 eV)

**C=NOC(=O)CC(=O)OC**

| bond | radicals formed | enthalpy of homolysis (eV) |
| --- | --- | --- |
| C-H | [CH]=NOC(=O)CC(=O)OC + [H] (hydrogen atom) | 4.579 |
| C-O | C=NOC(=O)C[C]=O + C[O] (methoxy radical) | 4.362 |
| C-H | [CH2]OC(=O)CC(=O)ON=C + [H] (hydrogen atom) | 4.327 |
| C-H | C=NOC(=O)[CH]C(=O)OC + [H] (hydrogen atom) | 4.203 |
| C-O | C=NOC(=O)CC([O])=O + [CH3] (methyl radical) | 3.846 |
| C-C | [CH2]C(=O)ON=C + CO[C]=O | 3.812 |
| C-C | C=NO[C]=O + [CH2]C(=O)OC | 3.704 |
| C-O | C=N[O] + COC(=O)C[C]=O | 3.139 |
| N-O | C=[N] + COC(=O)CC([O])=O | 2.219 |

**C=NOC(=O)CC(C)=O**

| bond | radicals formed | enthalpy of homolysis (eV) |
| --- | --- | --- |
| C-H | [CH]=NOC(=O)CC(C)=O + [H] (hydrogen atom) | 4.576 |
| C-H | [CH2]C(=O)CC(=O)ON=C + [H] (hydrogen atom) | 4.190 |
| C-H | C=NOC(=O)[CH]C(C)=O + [H] (hydrogen atom) | 4.023 |
| C-C | C=NOC(=O)C[C]=O + [CH3] (methyl radical) | 3.713 |
| C-C | C=NO[C]=O + [CH2]C(C)=O | 3.656 |
| C-C | [CH2]C(=O)ON=C + C[C]=O (acetyl radical) | 3.409 |
| C-O | C=N[O] + CC(=O)C[C]=O | 3.128 |
| N-O | C=[N] + CC(=O)CC([O])=O | 2.210 |